Reaction thermochemistry (computed, gas phase, 298.15 K, ±4 kJ/mol)

reaction                                                                                                        heat of reaction (kJ/mol)  ΔG (kJ/mol)
Cc1ccc(NC(=O)Nc2ccnc(Cl)c2)cc1 + hydrogen chloride, Cl -> Cc1ccc(NC(=O)Nc2ccncc2)cc1 + chlorine, ClCl           130.1                      127.1
Cc1ccc(N)cc1 + O=C(O)Nc1ccncc1 -> Cc1ccc(NC(=O)Nc2ccncc2)cc1 + water, O                                         -1.8                       6.2
Cc1ccc(NC(=O)Nc2ccncc2)c([N+](=O)[O-])c1 + water, O -> Cc1ccc(NC(=O)Nc2ccncc2)cc1 + nitric acid, O[N+](=O)[O-]  129.2                      121.4
Cc1ccc(NC(=O)Nc2ccncc2[N+](=O)[O-])cc1 + water, O -> Cc1ccc(NC(=O)Nc2ccncc2)cc1 + nitric acid, O[N+](=O)[O-]    123.6                      115.7
O=C(Nc1ccncc1)Nc1ccc(CCl)cc1 + hydrogen chloride, Cl -> Cc1ccc(NC(=O)Nc2ccncc2)cc1 + chlorine, ClCl             111.2                      106.1
Cc1ccc(NC(=O)Nc2ccncc2)c(Cl)c1 + hydrogen chloride, Cl -> Cc1ccc(NC(=O)Nc2ccncc2)cc1 + chlorine, ClCl           124.6                      122.3
Cc1ccc(NC(=O)O)cc1 + Nc1ccncc1 -> Cc1ccc(NC(=O)Nc2ccncc2)cc1 + water, O                                         5.7                        13.3